**Computed bond lengths and angles of C=CO[C@H](/C=C\c1ccc(N)cc1)[N+](=O)[O-] (gas phase, atoms numbered as in the SMILES, hydrogens last)**

bond: length (Å)
C1=C2: 1.330
C2-O3: 1.369
O3-C4: 1.382
C4-C5: 1.487
C5=C6: 1.340
C6-C7: 1.467
C7:C8: 1.400
C8:C9: 1.384
C9:C10: 1.398
C10-N11: 1.392
C10:C12: 1.396
C12:C13: 1.387
C4-N14: 1.543
N14=O15: 1.223
N14-O16: 1.212
C13:C7: 1.399

angle: value (degrees)
C1-C2-O3: 127.5
C2-O3-C4: 116.6
O3-C4-C5: 108.3
O3-C4-N14: 109.0
C5-C4-N14: 108.3
C4-C5-C6: 125.7
C5-C6-C7: 129.0
C6-C7-C8: 118.5
C6-C7-C13: 123.7
C8-C7-C13: 117.8
C7-C8-C9: 121.5
C8-C9-C10: 120.4
C9-C10-N11: 120.6
C9-C10-C12: 118.6